Computed enthalpies of isomers (isolated molecules, 298.15 K, ±0.2 kcal/mol)

C8H15ClO

isomer,ΔH relative to the lowest isomer listed (kcal/mol)
CC(C)(C)[C@H]1C[C@H](Cl)CO1,0.0
CC(C)(C)[C@H]1C[C@@H](Cl)CO1,0.3

C18H26FN3OS

isomer,ΔH relative to the lowest isomer listed (kcal/mol)
C#Cn1cc([C@@](C)([C@@H](C=C)SC2CCCCCCC2)[C@H](O)F)nn1,3.2
C#Cn1cc([C@](C)([C@H](O)F)[C@H](C=C)SC2CCCCCCC2)nn1,4.1
C#Cn1cc([C@](C)([C@@H](O)F)[C@@H](C=C)SC2CCCCCCC2)nn1,0.7
C#Cn1cc([C@](C)([C@@H](C=C)SC2CCCCCCC2)[C@H](O)F)nn1,0.0

C5H5NO2

isomer,ΔH relative to the lowest isomer listed (kcal/mol)
O/N=C/c1ccco1,1.1
O/N=C\c1ccco1,0.0